**Conformers (computed, gas phase, atoms numbered as in the SMILES, hydrogens last, ±0.1 kcal/mol)**

**C=C(/C=C\c1ccccc1)c1ccncc1**

conformer: shape, relative energy (kcal/mol)
- 1: C1-C2-C3-C4 -154°; C3-C4-C5-C6 -141°; C1-C2-C11-C12 -137°, 0.00
- 2: C1-C2-C3-C4 53°; C3-C4-C5-C6 -143°; C1-C2-C11-C12 30°, 1.19
- 3: C1-C2-C3-C4 48°; C3-C4-C5-C6 44°; C1-C2-C11-C12 27°, 1.25
- 4: C1-C2-C3-C4 71°; C3-C4-C5-C6 -148°; C1-C2-C11-C12 -19°, 2.35
- 5: C1-C2-C3-C4 58°; C3-C4-C5-C6 38°; C1-C2-C11-C12 -27°, 2.47

**CC(C)Oc1onnc1NC(=O)c1cc(C#N)cnn1**

- 1: C1-C2-O4-C5 -172°; C2-O4-C5-O6 30°; N8-C9-N10-C11 -122°; C9-N10-C11-O12 0°; N10-C11-C13-C14 -179°, 0.00
- 2: C1-C2-O4-C5 -158°; C2-O4-C5-O6 -2°; N8-C9-N10-C11 114°; C9-N10-C11-O12 -1°; N10-C11-C13-C14 179°, 0.43
- 3: C1-C2-O4-C5 151°; C2-O4-C5-O6 66°; N8-C9-N10-C11 -129°; C9-N10-C11-O12 -2°; N10-C11-C13-C14 -180°, 0.99

**CC[C@@H]1O[C@H]1c1cccs1**

- 1: C1-C2-C3-O4 -75°; O4-C5-C6-C7 10°, 0.00
- 2: C1-C2-C3-O4 163°; O4-C5-C6-C7 12°, 0.16
- 3: C1-C2-C3-O4 48°; O4-C5-C6-C7 12°, 0.51
- 4: C1-C2-C3-O4 -75°; O4-C5-C6-C7 138°, 1.56
- 5: C1-C2-C3-O4 161°; O4-C5-C6-C7 138°, 1.71

**CC(C)[C@@H]1CCN(CO)C(=O)C1**

- 1: C1-C2-C4-C5 176°; C6-N7-C8-O9 90°; N7-C8-O9-H27 69°; hydrogen bond O9-H···O11 2.25 Å, 0.00
- 2: C1-C2-C4-C5 59°; C6-N7-C8-O9 91°; N7-C8-O9-H27 69°; hydrogen bond O9-H···O11 2.25 Å, 0.27
- 3: C1-C2-C4-C5 -176°; C6-N7-C8-O9 -105°; N7-C8-O9-H27 -67°; hydrogen bond O9-H···O11 2.22 Å, 0.72
- 4: C1-C2-C4-C5 -58°; C6-N7-C8-O9 -92°; N7-C8-O9-H27 -69°, 2.65
- 5: C1-C2-C4-C5 -57°; C6-N7-C8-O9 -85°; N7-C8-O9-H27 -70°, 2.78

**N[C@@]1(Br)CCCN1**

- 1: H8-N1-C2-Br3 -176°, 0.00
- 2: H8-N1-C2-Br3 52°, 1.10
- 3: H8-N1-C2-Br3 -64°, 1.24
- 4: H8-N1-C2-Br3 -59°, 2.32

**C=C(CF)CO/C=C/[Si](C)(C)C**

- 1: C1-C2-C3-F4 122°; C1-C2-C5-O6 122°; C2-C5-O6-C7 175°; C5-O6-C7-C8 2°; C7-C8-Si9-C10 0°, 0.00
- 2: C1-C2-C3-F4 126°; C1-C2-C5-O6 4°; C2-C5-O6-C7 -178°; C5-O6-C7-C8 0°; C7-C8-Si9-C10 2°, 0.26
- 3: C1-C2-C3-F4 -122°; C1-C2-C5-O6 -138°; C2-C5-O6-C7 75°; C5-O6-C7-C8 0°; C7-C8-Si9-C10 -2°, 0.66
- 4: C1-C2-C3-F4 121°; C1-C2-C5-O6 122°; C2-C5-O6-C7 -69°; C5-O6-C7-C8 173°; C7-C8-Si9-C10 123°, 1.54